**Bond dissociation enthalpies (computed, isolated molecules, 298.15 K, machine-learned potential, ±2 kJ/mol)**

C=Cc1cc(O)nc(SC)c1:

bond	radicals formed	bond dissociation enthalpy (kJ/mol)
C-C	[CH]=C (vinyl radical) + CSc1c[c]cc(O)n1	485.6
C-O	C=Cc1c[c]nc(SC)c1 + [OH] (hydroxyl radical)	481.1
C-S	C=Cc1c[c]nc(O)c1 + C[S]	357.0
C-S	C=Cc1cc(O)nc([S])c1 + [CH3] (methyl radical)	302.2
C-H	[CH]=Cc1cc(O)nc(SC)c1 + [H] (hydrogen atom)	465.4
C-H	C=[C]c1cc(O)nc(SC)c1 + [H] (hydrogen atom)	438.1
C-H	C=Cc1[c]c(O)nc(SC)c1 + [H] (hydrogen atom)	482.8
O-H	C=Cc1cc([O])nc(SC)c1 + [H] (hydrogen atom)	388.9
C-H	[CH2]Sc1cc(C=C)cc(O)n1 + [H] (hydrogen atom)	395.5
C-H	C=Cc1[c]c(SC)nc(O)c1 + [H] (hydrogen atom)	480.1

C=Cc1cc(OC(C)=O)cc(S)n1:

bond	radicals formed	bond dissociation enthalpy (kJ/mol)
C-C	[CH]=C (vinyl radical) + CC(=O)Oc1c[c]nc(S)c1	475.5
C-O	C=Cc1c[c]cc(S)n1 + CC([O])=O	417.0
C-O	C=Cc1cc([O])cc(S)n1 + C[C]=O (acetyl radical)	343.2
C-C	C=Cc1cc(O[C]=O)cc(S)n1 + [CH3] (methyl radical)	390.4
C-S	C=Cc1cc(OC(C)=O)c[c]n1 + [SH] (sulfanyl radical)	354.7
C-H	[CH]=Cc1cc(OC(C)=O)cc(S)n1 + [H] (hydrogen atom)	470.9
C-H	C=[C]c1cc(OC(C)=O)cc(S)n1 + [H] (hydrogen atom)	445.1
C-H	C=Cc1[c]c(OC(C)=O)cc(S)n1 + [H] (hydrogen atom)	478.2
C-H	[CH2]C(=O)Oc1cc(S)nc(C=C)c1 + [H] (hydrogen atom)	412.0
C-H	C=Cc1cc(OC(C)=O)[c]c(S)n1 + [H] (hydrogen atom)	478.2
S-H	C=Cc1cc(OC(C)=O)cc([S])n1 + [H] (hydrogen atom)	361.2

C=Cc1cc(S(C)(=O)=O)cc(Br)n1:

bond	radicals formed	bond dissociation enthalpy (kJ/mol)
C-C	[CH]=C (vinyl radical) + CS(=O)(=O)c1c[c]nc(Br)c1	480.1
C-S	C=Cc1c[c]cc(Br)n1 + C[S](=O)=O	334.0
C-S	C=Cc1cc([S](=O)=O)cc(Br)n1 + [CH3] (methyl radical)	303.2
C-Br	C=Cc1cc(S(C)(=O)=O)c[c]n1 + [Br] (bromine atom)	322.2
C-H	[CH]=Cc1cc(S(C)(=O)=O)cc(Br)n1 + [H] (hydrogen atom)	468.3
C-H	C=[C]c1cc(S(C)(=O)=O)cc(Br)n1 + [H] (hydrogen atom)	444.2
C-H	C=Cc1[c]c(S(C)(=O)=O)cc(Br)n1 + [H] (hydrogen atom)	482.9
C-H	[CH2]S(=O)(=O)c1cc(Br)nc(C=C)c1 + [H] (hydrogen atom)	437.5
C-H	C=Cc1cc(S(C)(=O)=O)[c]c(Br)n1 + [H] (hydrogen atom)	486.1

C=Cc1cc(S(C)(=O)=O)cc(C=O)n1:

bond	radicals formed	bond dissociation enthalpy (kJ/mol)
C-C	[CH]=C (vinyl radical) + CS(=O)(=O)c1c[c]nc(C=O)c1	477.8
C-S	C=Cc1c[c]cc(C=O)n1 + C[S](=O)=O	332.8
C-S	C=Cc1cc([S](=O)=O)cc(C=O)n1 + [CH3] (methyl radical)	303.1
C-C	C=Cc1cc(S(C)(=O)=O)c[c]n1 + [CH]=O (formyl radical)	388.7
C-H	[CH]=Cc1cc(S(C)(=O)=O)cc(C=O)n1 + [H] (hydrogen atom)	467.0
C-H	C=[C]c1cc(S(C)(=O)=O)cc(C=O)n1 + [H] (hydrogen atom)	444.2
C-H	C=Cc1[c]c(S(C)(=O)=O)cc(C=O)n1 + [H] (hydrogen atom)	480.4
C-H	[CH2]S(=O)(=O)c1cc(C=C)nc(C=O)c1 + [H] (hydrogen atom)	437.6
C-H	C=Cc1cc(S(C)(=O)=O)[c]c(C=O)n1 + [H] (hydrogen atom)	488.4
C-H	C=Cc1cc(S(C)(=O)=O)cc([C]=O)n1 + [H] (hydrogen atom)	391.3